**Electron affinities of radicals (computed, isolated molecules, 298.15 K, machine-learned potential, ±2 kJ/mol)**

radical,anion,electron affinity (kJ/mol)
[C]#CC1CCN(C(C)=O)C1,[C-]#CC1CCN(C(C)=O)C1,320
C#CC1CCN(C([CH2])=O)C1,C#CC1CCN(C([CH2-])=O)C1,160
[C]#CC1CCN(C(C)C)C1,[C-]#CC1CCN(C(C)C)C1,285
[C]#CC1CCN(C(N)=O)C1,[C-]#CC1CCN(C(N)=O)C1,319
C#CC1CCN(C([NH])=O)C1,C#CC1CCN(C([NH-])=O)C1,257
[C]#CC1CCN(C)C1,[C-]#CC1CCN(C)C1,284
[C]#CC1CCN(C=C)C1,[C-]#CC1CCN(C=C)C1,305
[C]#CC1CCN(C=O)C1,[C-]#CC1CCN(C=O)C1,323
[C]#CC1CCN(CC)C1,[C-]#CC1CCN(CC)C1,285
[C]#CC1CCN(Cl)C1,[C-]#CC1CCN(Cl)C1,308